# Electron affinities of radicals, calculated (gas phase, 298.15 K, from a machine-learned potential, ±0.5 kcal/mol)

{"radical": "[NH]C1CC(C(F)(F)F)OC1=O", "anion": "[NH-]C1CC(C(F)(F)F)OC1=O", "electron_affinity_kcal_per_mol": 44.1}
{"radical": "N[C]1CC(C(F)(F)F)OC1=O", "anion": "N[C-]1CC(C(F)(F)F)OC1=O", "electron_affinity_kcal_per_mol": 35.7}
{"radical": "[NH]C1CC(C2CC2)OC1=O", "anion": "[NH-]C1CC(C2CC2)OC1=O", "electron_affinity_kcal_per_mol": 34.9}
{"radical": "N[C]1CC(C2CC2)OC1=O", "anion": "N[C-]1CC(C2CC2)OC1=O", "electron_affinity_kcal_per_mol": 26.8}